Computed reaction energies (isolated molecules, 298.15 K, machine-learned potential, ±0.02 eV):

| reaction | type | ΔH (eV) |
| --- | --- | --- |
| CC(C)CC(C)Cc1ccccc1 + nitric acid (O[N+](=O)[O-]) ⇌ CC(C)CC(C)Cc1cccc([N+](=O)[O-])c1 + water (O) | nitration of the aromatic ring with nitric acid | -1.348 |
| CC(C)CC(C)N(C)C + chlorine (ClCl) ⇌ CC(C)C(Cl)C(C)N(C)C + hydrogen chloride (Cl) | chlorination of a saturated carbon | -1.339 |
| CC(C)CC(C)O ⇌ CC(=O)CC(C)C + hydrogen ([H][H]) | loss of hydrogen from the alcohol | 0.558 |
| CC(C)CC(C)OS(=O)(=O)O + methane (C) ⇌ CCC(C)C + CCOS(=O)(=O)O | exchange of groups with methane | 0.321 |
| CC(C)CC(C)S(C)(=O)=O + chlorine (ClCl) ⇌ CC(CCl)CC(C)S(C)(=O)=O + hydrogen chloride (Cl) | chlorination of a saturated carbon | -1.275 |
| CC(C)CC(F)(F)F + chlorine (ClCl) ⇌ CC(C)(Cl)CC(F)(F)F + hydrogen chloride (Cl) | chlorination of a saturated carbon | -1.321 |
| CC(C)CC1CC1 + chlorine (ClCl) ⇌ CC(C)CC1CC1Cl + hydrogen chloride (Cl) | chlorination of a saturated carbon | -1.255 |
| CC(C)CN(C)C + chlorine (ClCl) ⇌ CC(C)CN(C)CCl + hydrogen chloride (Cl) | chlorination of a saturated carbon | -1.509 |
| CC(C)N[N+](=O)[O-] + methane (C) ⇌ ethane (CC) + CCN[N+](=O)[O-] | exchange of groups with methane | 0.239 |
| CC(C)OP(=O)(O)O + methane (C) ⇌ ethane (CC) + CCOP(=O)(O)O | exchange of groups with methane | 0.302 |
| CC(C)OS(=O)(=O)O + water (O) ⇌ 2-propanol (CC(C)O) + O=S(=O)(O)O | hydrolysis of the sulfonate or sulfate | 0.265 |
| CC(C)P(=O)(O)O + chlorine (ClCl) ⇌ CC(C)(Cl)P(=O)(O)O + hydrogen chloride (Cl) | chlorination of a saturated carbon | -1.244 |